Geometry, calculated (isolated molecules, Å, at the energy minimum)

21
C9H10OS
S 2.4894 -0.1302 -1.6870
H 4.2713 0.7638 -0.4742
C 3.2095 0.6807 -0.2569
H 2.7976 1.6775 -0.1169
O -0.3274 0.2516 3.4675
C -1.0930 -0.1707 2.6359
H 0.8778 0.7412 0.6632
H 0.3640 -1.2611 -3.0994
C -1.6508 0.6550 1.5042
C -1.4019 -1.0015 -1.9122
H -2.0434 -1.4897 -2.6323
H -2.7391 0.5778 1.5152
C 0.7911 -0.2422 -1.2530
H -1.4051 -1.2304 2.6440
H -2.9987 -0.6021 -0.5258
C -1.1157 0.1280 0.1948
C -0.0501 -0.8744 -2.1779
H 3.0768 0.0857 0.6437
C 0.2512 0.2530 -0.0702
C -1.9403 -0.5047 -0.7259
H -1.3631 1.6929 1.6631

Structure: CSc1cccc(CC=O)c1

26
C9H14O3
H -2.3703 2.0688 -0.2689
H -0.9872 1.2766 1.6464
O 2.3798 0.2862 1.0675
C -1.1668 -1.5061 -1.5678
C 1.9584 -0.8587 1.6598
C -0.2366 -0.3413 0.5754
H 3.3448 0.2452 1.0599
H 0.8874 -0.8008 -1.2345
C -0.3927 -2.5341 -0.7931
H 1.1892 1.7205 -0.3466
H -0.3521 3.4223 0.1468
C 0.4536 -0.9151 1.7828
C -0.3968 2.7715 -0.7333
H -1.4683 1.0358 -1.3887
H 0.2652 -3.1981 -1.3315
H -0.8833 -2.9738 0.0631
O 0.8915 2.2896 -1.0644
O 2.7255 -1.6954 2.0505
C -0.0154 -1.0782 -0.7036
H 0.1990 -1.9586 1.9552
C -1.3912 1.6355 -0.4846
H -2.1598 -1.2707 -1.2153
C -0.9051 0.8152 0.6657
H -0.7217 3.3746 -1.5787
H -1.0375 -1.4650 -2.6384
H 0.1905 -0.3458 2.6764

Structure: O=C(O)C/C(=C/CCO)C1CC1

27
C10H12F3NO
C 0.7018 1.9425 -1.9638
H 1.2650 -1.3483 -2.5092
H 0.5599 2.8731 -2.4986
C 0.7360 0.7276 1.6426
N 0.8967 0.7656 -4.0783
C -0.7167 0.7449 2.1289
H -1.2125 1.6503 1.7719
C 0.9202 0.7638 -2.6801
C 0.8415 0.7425 0.1420
C -1.5254 -0.4306 1.6378
H 1.2497 1.5957 2.0585
F -1.3322 -2.9459 0.4322
H 0.4981 2.8531 -0.0429
F -0.8013 -3.7681 2.3516
C 1.0602 -0.4279 -0.5822
H 1.2000 -1.3620 -0.0527
C -1.4383 -2.7730 1.7568
H 1.1508 1.6475 -4.4912
C 1.0994 -0.4237 -1.9710
H 1.2331 -0.1583 2.0374
F -2.7417 -2.8781 2.0480
H -2.5524 -0.3812 1.9956
H -1.5183 -0.4871 0.5494
C 0.6644 1.9251 -0.5767
H -0.7441 0.7650 3.2194
H 1.4132 0.0101 -4.4967
O -0.9071 -1.6227 2.1715

Structure: Nc1ccc(CCCOC(F)(F)F)cc1